Electron affinities of radicals (computed, isolated molecules, 298.15 K, ±0.02 eV):

| radical | anion | electron affinity (eV) |
| --- | --- | --- |
| [NH]C(CO)Cc1ccc(F)cc1 | [NH-]C(CO)Cc1ccc(F)cc1 | 1.722 |
| COC1CCCCC1C[O] | COC1CCCCC1C[O-] | 2.033 |
| COC(=O)[C](O)C(=O)OCCc1ccccc1 | COC(=O)[C-](O)C(=O)OCCc1ccccc1 | 2.155 |
| NC(C[O])Cc1ccc(F)cc1 | NC(C[O-])Cc1ccc(F)cc1 | 2.395 |
| CN(C[S])N=O | CN(C[S-])N=O | 2.737 |
| COC(=O)C([O])C(=O)OCCc1ccccc1 | COC(=O)C([O-])C(=O)OCCc1ccccc1 | 2.909 |